Conformers, calculated (gas phase, atoms numbered as in the SMILES, hydrogens last, machine-learned potential, ±0.4 kJ/mol):

**CCO[C@H]1N[C@H](OC)[C@]1(N)S**

conformer	shape	energy above the lowest (kJ/mol)
1	C1-C2-O3-C4 73°; C2-O3-C4-N5 145°; N5-C6-O7-C8 176°; C6-C9-N10-H23 -65°; C6-C9-S11-H25 -20°	0.00
2	C1-C2-O3-C4 -179°; C2-O3-C4-N5 172°; N5-C6-O7-C8 167°; C6-C9-N10-H23 50°; C6-C9-S11-H25 94°	0.60
3	C1-C2-O3-C4 70°; C2-O3-C4-N5 147°; N5-C6-O7-C8 177°; C6-C9-N10-H23 63°; C6-C9-S11-H25 -47°	2.48
4	C1-C2-O3-C4 -180°; C2-O3-C4-N5 70°; N5-C6-O7-C8 169°; C6-C9-N10-H23 -161°; C6-C9-S11-H25 -164°; hydrogen bond N10-H···O3 2.23 Å	3.56
5	C1-C2-O3-C4 -178°; C2-O3-C4-N5 72°; N5-C6-O7-C8 167°; C6-C9-N10-H23 85°; C6-C9-S11-H25 8°; hydrogen bond N10-H···O3 2.19 Å	3.59

**CCO[C@H]1N[C@H](OC)[C@@]1(N)S**

conformer	shape	energy above the lowest (kJ/mol)
1	C1-C2-O3-C4 176°; C2-O3-C4-N5 162°; N5-C6-O7-C8 178°; C6-C9-N10-H23 -30°; C6-C9-S11-H25 66°	0.00
2	C1-C2-O3-C4 175°; C2-O3-C4-N5 164°; N5-C6-O7-C8 73°; C6-C9-N10-H23 -52°; C6-C9-S11-H25 41°	0.93
3	C1-C2-O3-C4 -178°; C2-O3-C4-N5 86°; N5-C6-O7-C8 70°; C6-C9-N10-H23 -30°; C6-C9-S11-H25 149°	3.19
4	C1-C2-O3-C4 175°; C2-O3-C4-N5 167°; N5-C6-O7-C8 172°; C6-C9-N10-H23 -44°; C6-C9-S11-H25 -168°	3.39
5	C1-C2-O3-C4 177°; C2-O3-C4-N5 178°; N5-C6-O7-C8 163°; C6-C9-N10-H23 -36°; C6-C9-S11-H25 48°	3.42